## Bonds broken and formed, calculated (gas phase, 298.15 K, bond dissociation enthalpies in kcal/mol, machine-learned potential, ±0.5 kcal/mol)

C#CCC(=NC)OC + Cl -> CCl + C#CCC(=N)OC: ΔH -2.0 kcal/mol
  broken: C-N in C#CCC(=NC)OC 79.6, Cl-H in Cl 103.0
  formed: C-Cl in CCl 83.6, N-H in C#CCC(=N)OC 101.0

C#CCN=C(C)OC + C -> COC + C#CCN=CC: ΔH 21.0 kcal/mol
  broken: O-C in C#CCN=C(C)OC 97.1, C-H in C 104.7
  formed: O-C in COC 83.5, C-H in C#CCN=CC 97.3

CCN=C(C)OC + F -> CF + CCN=COC: ΔH 18.1 kcal/mol
  broken: C-C in CCN=C(C)OC 94.5, F-H in F 136.3
  formed: C-F in CF 110.3, C-H in CCN=COC 102.4

CN=C(CCOC)OC + N -> CON + CN=CCCOC: ΔH 50.2 kcal/mol
  broken: O-C in CN=C(CCOC)OC 95.9, N-H in N 107.2
  formed: O-N in CON 55.3, C-H in CN=CCCOC 97.6